Reaction enthalpies from bond strengths (calculated, isolated molecules, 298.15 K, bond dissociation enthalpies in kcal/mol, from a machine-learned potential, ±0.5 kcal/mol)

CC(=O)CCC(S)CN + O (water) → CO (methanol) + NCC(S)CCC=O: ΔH 23.1 kcal/mol
  broken: C-C in CC(=O)CCC(S)CN 85.2, O-H in O (water) 118.6
  formed: C-O in CO (methanol) 91.8, C-H in NCC(S)CCC=O 88.9